Calculated geometry and vibrations (isolated molecules, Å, at the energy minimum)

**FC(F)(F)Nc1ccncc1SC1CCCC1, C11H13F3N2S**

30
FC(F)(F)Nc1ccncc1SC1CCCC1 C11H13F3N2S
C -0.541 2.053 2.425
F 0.509 -0.210 4.110
H -1.147 -1.094 1.639
C -1.220 1.060 0.352
H 0.660 -0.997 -0.193
C -0.815 0.902 1.688
H -1.668 2.483 -1.175
C 1.366 -2.155 -2.734
N -1.097 3.461 0.548
H 2.457 -0.370 -3.431
C -0.619 -0.664 3.558
C -0.699 3.286 1.810
F -1.622 -0.128 4.270
F -0.668 -1.982 3.727
H -0.492 4.187 2.372
C 1.995 -0.760 -2.527
H 2.770 -0.809 -1.761
C -1.345 2.353 -0.149
C 0.844 0.112 -2.028
H 0.190 0.397 -2.856
S -1.588 -0.336 -0.662
H 1.159 -2.336 -3.787
N -0.679 -0.386 2.190
C 0.094 -0.849 -1.116
H -0.066 -3.024 -1.285
H -0.219 2.002 3.453
H -0.811 -2.121 -2.596
H 2.037 -2.944 -2.400
C 0.048 -2.150 -1.923
H 1.168 1.019 -1.521

Vibrational wavenumbers, cm⁻¹: 24, 31, 38, 47, 66, 70, 123, 161, 168, 216, 238, 273, 334, 364, 398, 431, 442, 462, 500, 543, 567, 583, 611, 625, 634, 718, 755, 763, 773, 794, 842, 860, 867, 905, 935, 945, 953, 961, 971, 999, 1001, 1059, 1061, 1116, 1130, 1172, 1177, 1192, 1210, 1217, 1225, 1264, 1278, 1281, 1287, 1304, 1316, 1326, 1344, 1349, 1359, 1362, 1435, 1476, 1491, 1499, 1501, 1524, 1544, 1618, 1631, 3038, 3043, 3051, 3054, 3070, 3099, 3110, 3112, 3125, 3176, 3180, 3228, 3527
Zero-point energy: 613 kJ/mol
Entropy at 298.15 K (vibrations below 60 cm^-1 counted as 60): 537.3 J/(mol K)
Rotational constants (GHz): 0.562, 0.287, 0.223

**FC(F)(F)OC#Cc1c(C#Cc2csnn2)ncc2nocc12, C13H3F3N4O2S**

26
FC(F)(F)OC#Cc1c(C#Cc2csnn2)ncc2nocc12 C13H3F3N4O2S
C 3.216 0.066 2.578
N -0.336 -1.950 2.080
H 0.257 -2.930 3.775
F 0.477 1.578 -3.235
C 1.078 -0.192 1.120
C -0.059 -0.978 1.129
O 1.711 2.534 -1.644
N 2.668 -1.522 4.061
C 0.503 -2.168 3.047
S -4.731 -0.610 -3.360
C 0.688 2.694 -2.569
C 1.718 -1.420 3.148
O 3.606 -0.576 3.684
H 3.882 0.823 2.205
H -4.226 -2.110 -1.482
F 1.087 3.634 -3.392
C 1.487 1.621 -0.728
C -1.042 -0.815 0.111
C 2.006 -0.426 2.176
N -2.683 0.590 -2.685
C -3.915 -1.240 -2.034
F -0.428 3.062 -1.977
C -1.851 -0.642 -0.772
N -3.614 0.643 -3.562
C 1.311 0.790 0.123
C -2.809 -0.457 -1.799

Vibrational wavenumbers, cm⁻¹: 17, 26, 29, 34, 40, 44, 81, 89, 110, 132, 204, 219, 234, 280, 298, 345, 367, 382, 386, 454, 455, 466, 492, 505, 529, 534, 569, 575, 579, 613, 622, 638, 651, 663, 687, 714, 772, 778, 799, 826, 828, 875, 902, 916, 925, 933, 966, 997, 1014, 1126, 1144, 1184, 1236, 1241, 1266, 1284, 1300, 1327, 1341, 1345, 1423, 1455, 1467, 1524, 1538, 1571, 1663, 2291, 2355, 3187, 3267, 3283
Zero-point energy: 379 kJ/mol
Entropy at 298.15 K (vibrations below 60 cm^-1 counted as 60): 602.1 J/(mol K)
Rotational constants (GHz): 0.322, 0.139, 0.099

**FC(F)(F)O/C(=C\S)c1cc2scc(Cc3cnno3)c2cn1, C13H8F3N3O2S2**

31
FC(F)(F)O/C(=C\S)c1cc2scc(Cc3cnno3)c2cn1 C13H8F3N3O2S2
F 3.030 2.231 0.906
C -2.235 -2.932 0.282
N -0.477 1.044 -0.910
C 0.250 -3.394 0.386
C -2.885 -2.292 1.461
C 0.716 3.369 -1.922
C 1.696 0.027 -0.635
C 3.361 2.971 -0.151
H -2.332 -4.015 0.375
C -2.429 -1.517 2.474
S 1.802 -2.666 0.155
C -0.791 -2.555 0.152
O -4.193 -2.482 1.628
F 4.676 2.955 -0.279
H -2.787 -2.645 -0.616
C -0.330 -1.248 -0.234
H 2.770 0.114 -0.681
O 2.838 2.499 -1.305
C 1.441 2.394 -1.361
H -1.444 -1.146 2.685
N -3.510 -1.237 3.280
H -2.138 -0.094 -0.547
C 1.069 -1.164 -0.275
C 0.876 1.104 -0.940
H -0.349 3.199 -1.991
F 2.977 4.218 0.110
H 2.558 4.689 -2.395
C -1.054 -0.092 -0.567
N -4.548 -1.772 2.832
S 1.250 4.869 -2.601
H 0.192 -4.429 0.686

Vibrational wavenumbers, cm⁻¹: 20, 23, 28, 38, 48, 62, 82, 103, 129, 175, 188, 197, 208, 247, 258, 262, 291, 308, 326, 333, 404, 434, 438, 488, 516, 534, 560, 575, 592, 603, 642, 648, 650, 666, 689, 711, 734, 748, 767, 786, 804, 810, 823, 854, 870, 889, 900, 924, 946, 956, 979, 1005, 1041, 1049, 1091, 1108, 1124, 1190, 1218, 1224, 1226, 1240, 1257, 1287, 1293, 1308, 1320, 1353, 1366, 1398, 1431, 1441, 1477, 1500, 1547, 1596, 1621, 1627, 1662, 2721, 3044, 3092, 3158, 3212, 3224, 3234, 3294
Zero-point energy: 522 kJ/mol
Entropy at 298.15 K (vibrations below 60 cm^-1 counted as 60): 617.0 J/(mol K)
Rotational constants (GHz): 0.382, 0.107, 0.096

**FC(F)(F)O/C(=C\c1ccc2onnc2c1)c1cccc(Br)c1, C15H8BrF3N2O2**

31
FC(F)(F)O/C(=C\c1ccc2onnc2c1)c1cccc(Br)c1 C15H8BrF3N2O2
C -0.932 1.394 0.718
H 0.932 -5.814 -1.077
F 0.976 1.367 -2.023
N -0.401 5.686 1.946
C -2.715 3.027 1.217
C 1.815 -2.643 -0.237
H 2.887 -4.495 -0.307
C 0.845 -4.754 -0.895
C 1.936 -4.006 -0.466
C -0.366 -4.106 -1.097
N 0.361 4.748 1.667
Br -1.855 -5.096 -1.704
C -0.367 3.608 1.346
O 1.622 0.184 -0.250
H -3.760 3.279 1.309
C -0.508 -2.745 -0.878
C 0.060 2.338 0.976
C 0.446 -0.569 -0.132
O -1.798 5.228 1.830
H 2.667 -2.070 0.098
F 3.037 1.333 -1.397
C -1.704 3.951 1.461
C 0.588 -2.004 -0.429
H -3.045 1.005 0.660
C 1.936 0.612 -1.496
F 2.158 -0.389 -2.344
C -2.296 1.760 0.855
C -0.669 0.003 0.343
H -1.455 -2.265 -1.078
H 1.109 2.105 0.910
H -1.505 -0.672 0.475

Vibrational wavenumbers, cm⁻¹: 16, 27, 30, 34, 48, 63, 101, 117, 163, 197, 210, 228, 237, 248, 259, 311, 355, 402, 407, 432, 440, 455, 484, 504, 528, 564, 591, 605, 609, 622, 649, 659, 668, 698, 721, 741, 773, 788, 804, 827, 847, 855, 896, 904, 925, 930, 933, 970, 974, 985, 999, 1012, 1073, 1098, 1122, 1158, 1168, 1188, 1221, 1230, 1243, 1270, 1288, 1296, 1312, 1319, 1337, 1359, 1375, 1452, 1453, 1495, 1509, 1523, 1611, 1635, 1640, 1663, 1702, 3178, 3184, 3195, 3206, 3212, 3219, 3228, 3251
Zero-point energy: 540 kJ/mol
Entropy at 298.15 K (vibrations below 60 cm^-1 counted as 60): 597.7 J/(mol K)
Rotational constants (GHz): 0.382, 0.093, 0.080